**Geometry and vibrations, calculated (isolated molecules, Å, at the energy minimum)**

CCCCON=O, C4H9NO2:

Vibrational wavenumbers, cm⁻¹: 49, 76, 116, 196, 230, 249, 322, 383, 499, 606, 750, 810, 848, 880, 972, 1005, 1061, 1099, 1146, 1191, 1273, 1292, 1337, 1348, 1407, 1416, 1420, 1482, 1499, 1502, 1509, 1517, 1696, 3028, 3035, 3037, 3056, 3068, 3086, 3110, 3119, 3120
Zero-point energy: 84.1 kcal/mol
Entropy at 298.15 K (vibrations below 60 cm^-1 counted as 60): 377.6 J/(mol K)
Rotational constants (GHz): 5.134, 1.308, 1.111

16
C4H9NO2
O -0.3837 1.7100 1.3418
H -1.3762 -0.6412 0.6210
C -0.2851 -0.5977 0.5964
N 0.6083 2.5890 0.8516
C 0.1904 0.4207 1.6101
H 0.0642 -1.1528 -2.8159
C 0.1907 -0.3096 -0.8198
H 1.2760 0.5233 1.5898
H 0.1302 -2.3545 -1.5290
H 1.2814 -0.2407 -0.8263
H -0.1839 0.6654 -1.1354
H 0.0774 -1.5786 0.9163
H -0.1219 0.1553 2.6181
C -0.2664 -1.3766 -1.8032
H -1.3539 -1.4518 -1.8146
O 0.1523 3.6397 0.5991

C#CN(C(=O)c1cnccc1C(F)(F)F)[C@@]1(F)CCCOC1, C14H12F4N2O2:

Vibrational wavenumbers, cm⁻¹: 18, 26, 40, 44, 63, 101, 122, 133, 145, 163, 167, 214, 219, 241, 280, 299, 314, 345, 367, 384, 411, 416, 421, 450, 489, 498, 508, 532, 540, 545, 587, 619, 634, 669, 682, 694, 744, 751, 779, 802, 825, 860, 871, 883, 926, 956, 964, 998, 1003, 1037, 1054, 1068, 1084, 1091, 1157, 1163, 1190, 1192, 1203, 1209, 1216, 1243, 1254, 1260, 1296, 1321, 1325, 1335, 1353, 1354, 1376, 1390, 1411, 1424, 1438, 1480, 1490, 1496, 1511, 1534, 1620, 1640, 1775, 2203, 2978, 2988, 3058, 3060, 3108, 3117, 3121, 3174, 3182, 3189, 3224, 3466
Zero-point energy: 155.3 kcal/mol
Entropy at 298.15 K (vibrations below 60 cm^-1 counted as 60): 597.2 J/(mol K)
Rotational constants (GHz): 0.539, 0.189, 0.165

34
C14H12F4N2O2
F -2.2333 1.0671 1.1731
C -1.3769 -0.3751 2.8221
O 0.8490 1.3492 1.4177
C 1.7016 0.6049 -3.6681
H -1.2532 -3.0251 4.9044
N 0.3714 -0.1962 -0.2033
H 0.7023 2.5145 -0.5179
F -3.4873 0.6535 2.8740
C 1.0803 1.9868 -3.7127
C -0.9704 -2.3356 4.1208
H 1.5775 2.6271 -4.4368
C -0.8458 -2.3824 -0.7358
C -2.2201 0.8291 2.4909
C 1.0306 -0.2237 -2.5787
H 1.4467 -2.0165 1.9813
H 1.5075 -1.1950 -2.4544
H 1.5851 0.1096 -4.6322
C -0.2641 -1.3594 -0.4825
N 0.1637 -2.6119 3.4744
C 0.5496 1.9488 -1.4284
C 0.5276 -1.7784 2.5024
C 1.0906 0.5285 -1.2627
F -1.7714 1.9284 3.0933
H 0.0172 1.9173 -3.9803
O 1.2137 2.6344 -2.4604
C -0.1973 -0.6454 2.1366
C -1.7734 -1.2398 3.8314
C 0.3776 0.2840 1.1091
H -0.0161 -0.3954 -2.8344
H -1.3483 -3.2934 -0.9451
H 2.7675 0.6992 -3.4629
H -2.6894 -1.0702 4.3761
F 2.4129 0.5944 -0.8733
H -0.5254 1.8664 -1.6378

C=C(C)CCO[N+](=O)[O-], C5H9NO3:

Vibrational wavenumbers, cm⁻¹: 58, 81, 101, 113, 182, 194, 358, 396, 412, 428, 546, 596, 651, 726, 764, 780, 862, 912, 925, 953, 1004, 1016, 1060, 1076, 1098, 1231, 1289, 1310, 1323, 1380, 1409, 1419, 1452, 1476, 1488, 1497, 1502, 1704, 1709, 3031, 3034, 3092, 3094, 3098, 3132, 3145, 3156, 3234
Zero-point energy: 90.8 kcal/mol
Entropy at 298.15 K (vibrations below 60 cm^-1 counted as 60): 402.2 J/(mol K)
Rotational constants (GHz): 2.411, 1.258, 1.143

18
C5H9NO3
H 1.5556 -1.3770 0.6478
H 2.0052 0.3160 0.4568
C 0.2752 -0.0195 1.6517
O -0.1234 1.3636 1.5910
O -2.0508 0.6531 0.6884
H 0.0765 0.7479 -2.6279
H 0.8332 -0.0735 2.5835
C 0.6061 0.6990 -1.6867
O -1.5360 2.7618 0.7306
N -1.3454 1.5981 0.9360
H -0.6066 -0.6487 1.7260
C 1.1609 -0.3730 0.4677
H -1.2295 -1.5960 -0.3901
H 0.1006 -2.4137 -1.2011
H -0.9696 -1.3421 -2.1149
C -0.4665 -1.4818 -1.1610
H 1.2729 1.5156 -1.4451
C 0.4417 -0.3298 -0.8528

F[C@@H]1CCCO1, C4H7FO:

Vibrational wavenumbers, cm⁻¹: 107, 190, 412, 495, 632, 780, 863, 880, 935, 952, 957, 986, 1055, 1136, 1160, 1208, 1228, 1263, 1329, 1348, 1363, 1386, 1415, 1487, 1505, 1539, 3062, 3072, 3085, 3116, 3130, 3140, 3149
Zero-point energy: 69.1 kcal/mol
Entropy at 298.15 K (vibrations below 60 cm^-1 counted as 60): 311.4 J/(mol K)
Rotational constants (GHz): 5.646, 3.739, 2.975

13
C4H7FO
H -0.0247 0.1989 -2.0297
H -0.5410 -1.6470 -0.4940
H 1.2464 0.7845 -0.9503
C -0.7481 1.1062 -0.1792
H -0.2187 -1.2534 1.9197
H 1.2275 -1.5802 -0.3562
F 1.3612 -0.0680 1.6542
C 0.1294 -0.5282 1.1897
C 0.2698 0.3077 -0.9894
H -0.4897 2.1580 -0.0849
H -1.7554 1.0217 -0.5862
O -0.7647 0.5166 1.1358
C 0.3081 -1.0168 -0.2293

COC(CC(C)C)(OC)C(C)C, C10H22O2:

Vibrational wavenumbers, cm⁻¹: 64, 71, 95, 138, 145, 162, 189, 195, 212, 227, 234, 243, 258, 260, 290, 316, 345, 365, 374, 416, 437, 471, 485, 574, 632, 747, 844, 854, 912, 930, 940, 964, 972, 978, 1006, 1042, 1054, 1101, 1130, 1155, 1172, 1184, 1185, 1187, 1205, 1210, 1218, 1227, 1271, 1291, 1334, 1358, 1369, 1385, 1401, 1404, 1404, 1419, 1423, 1467, 1476, 1481, 1494, 1496, 1498, 1501, 1507, 1509, 1510, 1512, 1518, 1521, 1523, 1531, 3018, 3020, 3024, 3026, 3038, 3039, 3044, 3047, 3067, 3083, 3085, 3090, 3096, 3100, 3105, 3106, 3110, 3127, 3136, 3137, 3137, 3138
Zero-point energy: 195.5 kcal/mol
Entropy at 298.15 K (vibrations below 60 cm^-1 counted as 60): 503.5 J/(mol K)
Rotational constants (GHz): 1.057, 0.694, 0.655

34
C10H22O2
H 2.5204 -0.5800 0.0167
O 0.8214 0.9958 0.7422
H -1.2152 -1.3204 -0.2242
H -2.2760 0.4092 2.7885
C 0.7654 -1.7361 0.5505
H 0.2442 2.3427 -2.8303
C 0.3167 -3.1932 0.5176
C -0.3789 0.5958 0.1109
C 0.8534 2.3364 1.1991
H -0.5091 0.2234 2.7336
H 0.6776 0.6616 -2.5631
H 0.7643 -1.3946 1.5857
H 2.8801 -2.2052 0.6152
H 1.0160 -3.8336 1.0552
C -0.7070 1.4802 -1.1029
H -0.9322 2.4670 -0.6916
C -1.4405 0.0576 2.1897
C 2.1877 -1.6149 0.0143
O -1.4754 0.7976 0.9859
H 1.3824 1.9140 -1.5479
H -2.7981 0.9056 -1.1609
H 0.2614 -3.5514 -0.5129
H -2.2160 1.7096 -2.6228
H 0.9668 3.0437 0.3754
C -1.9531 0.9993 -1.8389
H -1.5603 -1.0132 2.0094
H -0.0470 2.5865 1.7599
H -1.7816 0.0338 -2.3160
H 1.7204 2.4139 1.8494
C 0.4724 1.6068 -2.0596
H 0.0914 -0.9464 -1.3146
H -0.6703 -3.3161 0.9656
C -0.2152 -0.8847 -0.2684
H 2.2340 -1.9907 -1.0108

CCOCCC(C)=O, C6H12O2:

Vibrational wavenumbers, cm⁻¹: 38, 57, 73, 139, 163, 182, 245, 257, 376, 428, 436, 516, 623, 781, 824, 838, 918, 962, 988, 1053, 1082, 1109, 1150, 1174, 1191, 1215, 1258, 1270, 1308, 1368, 1387, 1397, 1412, 1450, 1470, 1480, 1484, 1493, 1509, 1520, 1538, 1776, 2986, 2997, 3022, 3038, 3041, 3050, 3066, 3113, 3123, 3132, 3135, 3165
Zero-point energy: 109.8 kcal/mol
Entropy at 298.15 K (vibrations below 60 cm^-1 counted as 60): 412.3 J/(mol K)
Rotational constants (GHz): 3.405, 1.065, 0.962

20
C6H12O2
H -0.2458 -1.4922 1.2391
C 1.0067 -0.6137 -2.4092
H 2.0590 -0.7290 -2.6482
C -0.8619 -0.8886 0.5644
H 0.7963 0.4063 -2.0864
O 1.3938 -2.3205 -0.7903
H -1.4430 -0.8931 -1.4985
C 0.6115 -1.5540 -1.3076
H 0.3885 0.4449 2.3969
H -0.3354 3.0196 0.9093
C 0.3122 2.4286 1.5538
C -0.2543 1.0435 1.7419
H 0.4026 2.9334 2.5143
H -1.8857 -0.8662 0.9538
H -1.2189 -2.5055 -0.7867
C -0.8278 -1.4893 -0.8257
O -0.3453 0.4226 0.4744
H -1.2489 1.0868 2.2012
H 0.3980 -0.8063 -3.2937
H 1.2982 2.3726 1.0969